Reaction enthalpies from bond strengths (calculated, gas phase, 298.15 K, bond dissociation enthalpies in kJ/mol, machine-learned potential, ±2 kJ/mol)

O=Cc1cccc(OCCl)c1 + hydrogen peroxide (OO) -> Oc1cccc(OCCl)c1 + formic acid (O=CO): ΔH -299 kJ/mol
  broken: C-C in O=Cc1cccc(OCCl)c1 415, O-O in hydrogen peroxide (OO) 210
  formed: C-O in Oc1cccc(OCCl)c1 467, C-O in formic acid (O=CO) 457